Bond dissociation enthalpy by substituent, calculated (isolated molecules, 298.15 K, ±0.4 kcal/mol):

substituent: molecule; product; bond dissociation enthalpy (kcal/mol)
H: NCCCCl; [CH2]N + [CH2]CCl; 82.6
2-oxopropyl: CC(=O)CC(Cl)CCN; [CH2]C(Cl)CC(C)=O + [CH2]N; 82.6
aminomethyl: NCCC(Cl)CN; [CH2]N + [CH2]C(Cl)CN; 82.7
benzyl: NCCC(Cl)Cc1ccccc1; [CH2]N + [CH2]C(Cl)Cc1ccccc1; 83.2
difluoromethyl: NCCC(Cl)C(F)F; [CH2]N + [CH2]C(Cl)C(F)F; 84.1
chloro: NCCC(Cl)Cl; [CH2]N + [CH2]C(Cl)Cl; 84.3